Computed tautomeric equilibria (gas phase, 298.15 K, from a machine-learned potential, ±1.5 kJ/mol)

tautomer A,tautomer B,ΔH (A to B) (kJ/mol),ΔG (A to B) (kJ/mol)
CC(=CO)S(C)=O,CC(C=O)S(C)=O,-4.5,-8.2
COOC(O)=C=[N+]([O-])O,COOC(=O)C[N+](=O)[O-],-240.4,-238.2
COOC(O)=C[N+](=O)[O-],COOC(=O)C[N+](=O)[O-],-38.3,-42.4
COOC(=O)C=[N+]([O-])O,COOC(=O)C[N+](=O)[O-],-23.8,-28.2
FC1=CSCC1=S,Fc1cscc1S,-43.0,-45.8
O=P(O)(O)CC=CO,O=CCCP(=O)(O)O,-25.3,-24.3
S=c1ccc(Br)c[nH]1,Sc1ccc(Br)cn1,-13.7,-15.2
C=C1N=C(S)ON1,Cc1noc(S)n1,-126.6,-127.0
Cc1nc(=S)o[nH]1,Cc1noc(S)n1,-61.4,-60.6
C=C1NOC(=S)N1,Cc1noc(S)n1,-102.2,-102.7
CC(C)=NC(=O)O,C=C(C)NC(=O)O,-8.5,-4.1
C=C(C)N=C(O)O,C=C(C)NC(=O)O,-72.4,-74.0
C=C(O)CCSSC,CSSCCC(C)=O,-55.0,-53.4
CSSCC=C(C)O,CSSCCC(C)=O,-39.3,-39.3
CN(CS)C(=O)C=CO,CN(CS)C(=O)CC=O,15.1,12.3
CN(CS)C(O)=CC=O,CN(CS)C(=O)CC=O,-3.4,-7.9
CC(=O)c1cc(=S)[nH]o1,CC(=O)c1cc(S)no1,-47.1,-48.3
C=C(O)c1cc(=S)[nH]o1,CC(=O)c1cc(S)no1,-83.8,-87.4
C=C(O)c1cc(S)no1,CC(=O)c1cc(S)no1,-42.8,-45.0
C=C1N=CC(=N)CN1,Cc1ncc(N)cn1,-136.1,-139.9
CC1=NCC(=N)C=N1,Cc1ncc(N)cn1,-109.1,-110.1
C=C1N=CC(N)=CN1,Cc1ncc(N)cn1,-120.7,-120.8
C=C(O)C(O)OCN,CC(O)C(=O)OCN,-114.1,-113.9
CC(O)=C(O)OCN,CC(O)C(=O)OCN,-112.3,-112.6
CC(=O)C(O)OCN,CC(O)C(=O)OCN,-61.2,-57.5